## Computed conformers of O=C(O)[C@H](CB(O)O)c1ccco1 (isolated molecules, atoms numbered as in the SMILES, hydrogens last, ±0.4 kJ/mol)

conformer,shape,ΔE (kJ/mol)
1,O1-C2-O3-H14 1°; O1-C2-C4-C5 -71°; C2-C4-C5-B6 72°; C4-C5-B6-O7 155°; C5-B6-O7-H18 178°; hydrogen bond O8-H···O1 1.82 Å,0.00
2,O1-C2-O3-H14 0°; O1-C2-C4-C5 -3°; C2-C4-C5-B6 58°; C4-C5-B6-O7 -147°; C5-B6-O7-H18 8°,1.40
3,O1-C2-O3-H14 -1°; O1-C2-C4-C5 -124°; C2-C4-C5-B6 174°; C4-C5-B6-O7 -161°; C5-B6-O7-H18 -178°,7.15